Calculated tautomeric equilibria (gas phase, 298.15 K, ±2 kJ/mol)

| tautomer A | tautomer B | ΔH (A to B) (kJ/mol) | ΔG (A to B) (kJ/mol) | B at equilibrium (%) |
| --- | --- | --- | --- | --- |
| CC(O)=Nc1ccc(N(C)C)nc1 | CC(=O)Nc1ccc(N(C)C)nc1 | -41.0 | -43.4 | >99 |
| C=C(O)Nc1ccc(N(C)C)nc1 | CC(=O)Nc1ccc(N(C)C)nc1 | -101.0 | -103.4 | >99 |
| CC(O)=Nc1ccc(N)cn1 | CC(=O)Nc1ccc(N)cn1 | -24.2 | -28.4 | >99 |
| C=C(O)Nc1ccc(N)cn1 | CC(=O)Nc1ccc(N)cn1 | -94.5 | -97.5 | >99 |
| C=C(O)N=c1ccc(N)c[nH]1 | CC(=O)Nc1ccc(N)cn1 | -156.4 | -159.5 | >99 |
| CC(=O)N=c1ccc(N)c[nH]1 | CC(=O)Nc1ccc(N)cn1 | -40.6 | -42.8 | >99 |